**Tautomeric equilibria (computed, gas phase, 298.15 K, ±0.6 kcal/mol)**

{"tautomer_a": "NC(=O)Nc1ccc(C(F)(F)F)cc1", "tautomer_b": "NC(O)=Nc1ccc(C(F)(F)F)cc1", "delta_h_a_to_b_kcal_per_mol": 11.0, "delta_g_a_to_b_kcal_per_mol": 11.1, "b_at_equilibrium": "<1"}
{"tautomer_a": "NC(=O)Nc1ccc(C(F)(F)F)cc1", "tautomer_b": "N=C(O)Nc1ccc(C(F)(F)F)cc1", "delta_h_a_to_b_kcal_per_mol": 14.9, "delta_g_a_to_b_kcal_per_mol": 15.1, "b_at_equilibrium": "<1"}